Calculated geometry and vibrations (isolated molecules, Å, at the energy minimum)

**COc1cnc(NS(=O)(=O)[C@@H]2NC[C@@H]3CS[C@H]3S2)c2oncc12, C12H14N4O4S3**

37
COc1cnc(NS(=O)(=O)[C@@H]2NC[C@@H]3CS[C@H]3S2)c2oncc12
C -1.29 -0.47 3.70
O -3.53 0.92 1.31
C 2.58 1.11 -5.08
H 0.65 -0.70 5.54
N -1.21 0.30 -0.42
S 2.00 -1.73 -2.50
N 1.61 0.76 -1.36
N -4.36 1.05 2.44
H 1.68 1.47 -5.57
O -1.36 -0.70 5.03
H -0.05 -2.30 5.15
S -0.62 -0.86 -1.48
C 1.82 -0.61 -3.89
C -0.22 -0.75 2.87
H -4.17 0.60 4.43
N -0.20 -0.49 1.54
H 0.77 -0.56 -4.16
H 3.44 1.72 -5.34
S 2.80 -0.70 -5.43
C -2.37 0.36 1.73
O -0.94 -2.17 -1.01
H 1.18 1.25 -0.59
C -3.70 0.59 3.46
C -0.24 -1.33 5.62
H 0.69 -1.20 3.26
H -2.02 0.75 -0.81
C 1.53 1.52 -2.61
H -0.49 -1.47 6.66
C 1.19 -0.61 -1.33
H 0.51 1.63 -2.99
O -1.09 -0.39 -2.75
C -1.25 0.04 0.96
C -2.40 0.12 3.09
H 1.93 2.51 -2.40
H 3.37 0.63 -3.16
C 2.39 0.77 -3.60
H 1.38 -1.02 -0.33

Frequencies (harmonic, cm-1): 13, 22, 33, 61, 82, 98, 107, 136, 154, 176, 195, 200, 205, 236, 248, 258, 261, 303, 309, 324, 355, 374, 382, 430, 432, 466, 486, 502, 529, 538, 552, 588, 603, 607, 653, 663, 677, 682, 688, 694, 730, 778, 781, 818, 855, 871, 882, 888, 895, 933, 942, 950, 978, 1001, 1011, 1092, 1098, 1115, 1141, 1161, 1172, 1184, 1189, 1197, 1205, 1213, 1219, 1220, 1252, 1267, 1287, 1306, 1317, 1334, 1338, 1347, 1368, 1400, 1417, 1423, 1458, 1479, 1491, 1500, 1507, 1514, 1516, 1522, 1549, 1657, 1674, 3009, 3032, 3066, 3075, 3091, 3096, 3098, 3105, 3151, 3170, 3219, 3264, 3557, 3568
Zero-point energy: 171.9 kcal/mol
Entropy at 298.15 K (vibrations below 60 cm^-1 counted as 60): 620.1 J/(mol K)
Rotational constants (GHz): 0.538, 0.099, 0.093

**COc1cnc(NS(=O)(=O)[C@@H]2NC[C@H]3CS[C@@H]3S2)c2oncc12, C12H14N4O4S3**

37
COc1cnc(NS(=O)(=O)[C@@H]2NC[C@H]3CS[C@@H]3S2)c2oncc12
C 2.93 -1.98 0.63
C -1.59 1.15 0.52
H 2.47 -4.42 1.55
C 2.89 -4.33 0.55
C 2.96 0.42 0.77
C 3.63 -0.76 0.55
S -5.51 0.06 -0.99
H -5.21 1.39 -3.10
C -4.62 0.72 -2.48
N 0.95 1.65 1.31
C 1.59 0.44 1.07
H 2.10 -4.38 -0.19
N -1.43 2.01 -0.62
H -1.65 0.63 -2.18
H -3.23 -0.59 -0.67
H 3.61 -5.12 0.38
H -1.93 2.32 -2.61
S -3.30 0.90 1.19
H -4.22 -0.11 -3.07
C 4.97 -0.33 0.29
O 3.62 -3.11 0.43
C 1.58 -1.88 0.92
H -4.00 2.30 -1.18
H -1.17 0.17 0.31
H 5.84 -0.91 0.07
O 3.80 1.47 0.66
N 0.93 -0.69 1.11
O -0.79 3.24 1.87
N 5.07 0.97 0.35
H 1.33 2.48 0.89
C -3.79 0.33 -0.45
C -2.11 1.57 -1.84
S -0.59 1.83 1.85
C -3.58 1.36 -1.55
H 0.95 -2.75 1.00
O -0.78 1.03 3.00
H -1.73 2.95 -0.37

Frequencies (harmonic, cm-1): 13, 26, 32, 61, 83, 96, 121, 138, 153, 164, 191, 200, 204, 236, 245, 257, 262, 286, 301, 318, 338, 360, 379, 408, 435, 439, 463, 498, 511, 542, 562, 585, 605, 609, 660, 670, 681, 682, 686, 725, 777, 804, 809, 833, 854, 877, 881, 889, 895, 933, 944, 951, 975, 1012, 1040, 1087, 1100, 1104, 1135, 1144, 1164, 1183, 1194, 1196, 1207, 1208, 1218, 1224, 1244, 1266, 1280, 1312, 1319, 1334, 1335, 1354, 1357, 1409, 1414, 1434, 1473, 1479, 1491, 1495, 1507, 1512, 1516, 1521, 1552, 1655, 1676, 3017, 3031, 3038, 3055, 3070, 3077, 3104, 3104, 3150, 3170, 3217, 3264, 3509, 3608
Zero-point energy: 171.9 kcal/mol
Entropy at 298.15 K (vibrations below 60 cm^-1 counted as 60): 622.5 J/(mol K)
Rotational constants (GHz): 0.362, 0.112, 0.100

**COc1cnc(NS(=O)(=O)[C@@H]2NC[C@H]3CS[C@H]3S2)c2oncc12, C12H14N4O4S3**

37
COc1cnc(NS(=O)(=O)[C@@H]2NC[C@H]3CS[C@H]3S2)c2oncc12
H -2.48 -1.11 -1.29
N -0.95 1.08 -0.36
O -1.30 1.19 2.17
N 1.26 0.63 0.26
O 0.14 3.61 -1.48
C 3.11 2.12 -0.20
H -1.74 -2.61 -1.86
C 2.22 4.26 -1.49
H -0.12 -1.08 1.61
C -3.54 -2.50 1.17
H 5.03 1.47 1.52
O 4.40 2.49 -0.18
C 2.20 2.99 -0.82
C -2.91 -4.35 0.04
H 3.20 0.23 0.82
N -0.88 -1.89 -0.13
S -2.13 -2.13 2.25
H -1.56 1.71 -0.86
C 0.86 2.65 -0.86
H -1.90 -4.55 0.39
H -3.21 -5.06 -0.72
C 2.58 0.96 0.32
C -1.08 -1.22 1.11
S -1.73 0.48 1.00
H -0.12 -1.44 -0.64
H 5.32 0.64 -0.03
H 3.06 4.91 -1.69
S -4.06 -4.23 1.47
N 1.03 4.62 -1.87
H -4.06 -2.79 -0.87
O -3.10 0.48 0.60
C 0.40 1.45 -0.30
C -2.06 -2.07 -0.97
C -3.14 -2.87 -0.27
H 6.28 2.07 0.40
C 5.30 1.60 0.47
H -4.32 -1.75 1.29

Frequencies (harmonic, cm-1): 19, 23, 39, 62, 80, 97, 104, 138, 150, 171, 190, 200, 201, 235, 236, 259, 263, 306, 324, 340, 358, 368, 383, 432, 451, 489, 502, 522, 529, 551, 588, 596, 607, 627, 661, 672, 683, 688, 707, 714, 730, 748, 781, 817, 844, 872, 882, 885, 889, 895, 937, 942, 957, 980, 1011, 1074, 1091, 1094, 1135, 1161, 1166, 1172, 1184, 1188, 1202, 1206, 1219, 1234, 1252, 1267, 1271, 1306, 1318, 1333, 1335, 1348, 1366, 1396, 1414, 1418, 1457, 1479, 1484, 1493, 1507, 1511, 1516, 1522, 1549, 1656, 1674, 3010, 3032, 3066, 3077, 3082, 3105, 3120, 3144, 3153, 3172, 3219, 3264, 3541, 3565
Zero-point energy: 172.0 kcal/mol
Entropy at 298.15 K (vibrations below 60 cm^-1 counted as 60): 619.3 J/(mol K)
Rotational constants (GHz): 0.512, 0.104, 0.097

**O=C(N[C@@]12CCC[C@@]13CCCCO[C@@H]3SCC2)c1ccno1, C16H22N2O3S**

44
O=C(N[C@@]12CCC[C@@]13CCCCO[C@@H]3SCC2)c1ccno1
H -0.78 -2.63 0.67
H -1.10 2.51 -2.45
H 4.02 -2.10 3.35
S -2.62 -1.66 -0.54
N 0.87 -0.52 0.94
C -1.60 2.22 1.48
H 5.71 -3.19 1.43
H -2.32 -0.37 2.03
H -1.33 3.26 1.33
C 0.13 1.47 -0.98
C 1.67 -0.89 1.96
O 3.13 -1.81 0.23
C -1.39 -0.87 1.78
H -2.39 2.21 2.23
O 1.45 -0.68 3.14
C -0.15 1.97 -2.40
H -3.01 1.00 0.32
H -2.13 0.63 -4.22
H -2.32 -2.80 1.49
C -1.46 0.12 -3.54
H 0.34 2.34 -0.35
C -0.38 1.40 1.94
H 0.09 1.28 -4.44
H 1.16 -0.81 0.02
C -1.69 -2.10 0.95
C -0.96 0.64 -0.28
H 0.69 0.17 -3.23
H -0.41 1.16 3.00
H -1.32 -0.90 -3.90
H -0.58 -1.04 -1.61
H -2.31 2.31 -0.61
H 0.55 1.93 1.76
C 4.78 -2.67 1.30
H -0.91 -1.16 2.72
H 1.07 0.91 -1.03
C -1.44 -0.47 -1.23
C 2.91 -1.60 1.55
O -2.15 0.11 -2.31
N 4.33 -2.50 0.08
C -2.09 1.58 0.16
C -0.44 0.12 1.10
H 0.63 2.70 -2.64
C 3.92 -2.12 2.28
C -0.13 0.86 -3.46

Frequencies (harmonic, cm-1): 30, 42, 45, 76, 90, 102, 130, 139, 167, 195, 197, 204, 259, 264, 286, 292, 308, 329, 340, 349, 370, 418, 443, 457, 482, 494, 514, 561, 575, 622, 637, 647, 681, 712, 736, 750, 776, 789, 815, 828, 839, 846, 871, 881, 915, 918, 926, 934, 935, 941, 950, 968, 979, 1000, 1019, 1033, 1041, 1048, 1054, 1080, 1083, 1106, 1115, 1146, 1151, 1156, 1180, 1184, 1217, 1224, 1231, 1240, 1245, 1260, 1266, 1282, 1296, 1301, 1313, 1314, 1325, 1332, 1348, 1362, 1363, 1374, 1382, 1382, 1392, 1400, 1412, 1474, 1484, 1485, 1490, 1499, 1500, 1504, 1514, 1516, 1527, 1557, 1650, 1742, 2976, 3015, 3031, 3034, 3042, 3042, 3050, 3063, 3072, 3075, 3079, 3084, 3088, 3099, 3100, 3108, 3108, 3126, 3134, 3256, 3297, 3622
Zero-point energy: 233.2 kcal/mol
Entropy at 298.15 K (vibrations below 60 cm^-1 counted as 60): 591.1 J/(mol K)
Rotational constants (GHz): 0.399, 0.190, 0.171